Computed electron affinities of radicals (gas phase, 298.15 K, ±0.5 kcal/mol):

| radical | anion | electron affinity (kcal/mol) |
| --- | --- | --- |
| N#C[C]1CCCCS1 | N#C[C-]1CCCCS1 | 37.9 |